Computed proton affinities (gas phase, 298.15 K, ±0.5 kcal/mol):

C=Cc1cccc(OCC(N)=O)c1

ion formed: atom, proton affinity (kcal/mol)
C=Cc1cccc(OCC(N)=[OH+])c1: O, 208.3

C=Cc1cccc(OCC)c1

C=Cc1cccc([OH+]CC)c1: O, 192.2